## Calculated bonds broken and formed (gas phase, 298.15 K, bond dissociation enthalpies in kJ/mol, ±2 kJ/mol)

FCCOCOCC(F)F + Cl → FC(F)COCOCCl + CF; broken C-C in FCCOCOCC(F)F 373, Cl-H in Cl 431; formed C-Cl in FC(F)COCOCCl 349, C-H in CF 423; ΔH 804 - 772 = 32 kJ/mol

O=[N+]([O-])c1ccc(CO)nn1 + F → O=[N+]([O-])c1ccc(F)nn1 + CO; broken C-C in O=[N+]([O-])c1ccc(CO)nn1 419, F-H in F 570; formed C-F in O=[N+]([O-])c1ccc(F)nn1 527, C-H in CO 402; ΔH 989 - 929 = 60 kJ/mol

NCc1ncccc1N + [H][H] → CN + Nc1cccnc1; broken C-C in NCc1ncccc1N 393, H-H in [H][H] 435; formed C-H in CN 388, C-H in Nc1cccnc1 445; ΔH 828 - 833 = -5 kJ/mol

CC(C)C(=O)C1CCCN1 + ClCl → ClC1CCCN1 + CC(C)C(=O)Cl; broken C-C in CC(C)C(=O)C1CCCN1 320, Cl-Cl in ClCl 242; formed C-Cl in ClC1CCCN1 347, C-Cl in CC(C)C(=O)Cl 354; ΔH 562 - 701 = -139 kJ/mol